Deprotonation enthalpies of NNc1ncc(S)c(CCBr)n1 (calculated, gas phase, 298.15 K, ±2 kJ/mol)

ion formed	atom	deprotonation enthalpy (kJ/mol)
NNc1ncc([S-])c(CCBr)n1	S	1368
N[N-]c1ncc(S)c(CCBr)n1	N	1445
[NH-]Nc1ncc(S)c(CCBr)n1	N	1526